# Computed conformers of C=C[C@H](O/C=C\S)c1ccc(C#N)cc1 (gas phase, atoms numbered as in the SMILES, hydrogens last, machine-learned potential, ±0.1 kcal/mol)

conformer	shape	ΔE (kcal/mol)
1	C1-C2-C3-O4 -123°; C2-C3-O4-C5 169°; C3-O4-C5-C6 155°; C5-C6-S7-H22 8°; C2-C3-C8-C9 -78°	0.00
2	C1-C2-C3-O4 -122°; C2-C3-O4-C5 68°; C3-O4-C5-C6 -161°; C5-C6-S7-H22 3°; C2-C3-C8-C9 -54°	0.38
3	C1-C2-C3-O4 -124°; C2-C3-O4-C5 66°; C3-O4-C5-C6 166°; C5-C6-S7-H22 -6°; C2-C3-C8-C9 -85°	0.39
4	C1-C2-C3-O4 2°; C2-C3-O4-C5 172°; C3-O4-C5-C6 149°; C5-C6-S7-H22 -166°; C2-C3-C8-C9 -90°	0.63